Bond dissociation enthalpy by substituent, calculated (gas phase, 298.15 K, from a machine-learned potential, ±0.5 kcal/mol):

substituent: molecule | product | bond dissociation enthalpy (kcal/mol)
aminomethyl: NCc1cccc(CO)c1 | NCc1c[c]cc(CO)c1 + [H] | 112.4
amino: Nc1cccc(CO)c1 | Nc1c[c]cc(CO)c1 + [H] | 112.4
acetamido: CC(=O)Nc1cccc(CO)c1 | CC(=O)Nc1c[c]cc(CO)c1 + [H] | 112.6
methoxycarbonyl: COC(=O)c1cccc(CO)c1 | COC(=O)c1c[c]cc(CO)c1 + [H] | 112.8
trifluoromethyl: OCc1cccc(C(F)(F)F)c1 | OCc1c[c]cc(C(F)(F)F)c1 + [H] | 113.3